## Computed electron affinities of radicals (isolated molecules, 298.15 K, ±0.6 kcal/mol)

{"radical": "CC(C)c1ccc2c(c1)[N]C=C2F", "anion": "CC(C)c1ccc2c(F)c[n-]c2c1", "electron_affinity_kcal_per_mol": 55.5}
{"radical": "CC(C)c1ccc2c([NH])c[nH]c2c1", "anion": "CC(C)c1ccc2c([NH-])c[nH]c2c1", "electron_affinity_kcal_per_mol": 23.5}
{"radical": "CC(C)c1ccc2c(c1)[N]C=C2N", "anion": "CC(C)c1ccc2c(N)c[n-]c2c1", "electron_affinity_kcal_per_mol": 42.2}
{"radical": "CCC1=C[N]c2cc(-c3ccccc3)ccc21", "anion": "CCc1c[n-]c2cc(-c3ccccc3)ccc12", "electron_affinity_kcal_per_mol": 57.0}
{"radical": "CCC1=C[N]c2cc(Br)ccc21", "anion": "CCc1c[n-]c2cc(Br)ccc12", "electron_affinity_kcal_per_mol": 60.4}
{"radical": "CCC1=C[N]c2cc(C(=O)OC)ccc21", "anion": "CCc1c[n-]c2cc(C(=O)OC)ccc12", "electron_affinity_kcal_per_mol": 62.2}
{"radical": "CCC1=C[N]c2cc(C(C)(C)C)ccc21", "anion": "CCc1c[n-]c2cc(C(C)(C)C)ccc12", "electron_affinity_kcal_per_mol": 53.5}